Tautomeric equilibria (calculated, gas phase, 298.15 K, from a machine-learned potential, ±1.5 kJ/mol)

| tautomer A | tautomer B | ΔH (A to B) (kJ/mol) | ΔG (A to B) (kJ/mol) |
| --- | --- | --- | --- |
| OC(O)=CC#CCCl | O=C(O)CC#CCCl | -65 | -65 |
| COC(O)=C1CO1 | methoxycarbonyloxirane, COC(=O)C1CO1 | -168 | -166 |